# Effects of one substituent (computed, gas phase)

## Length of the C-C bond

substituent: molecule | length of the C-C bond (Å)
- bromo: C=Cc1cccc(C(=O)NCBr)c1 | 1.492
- cyano: C=Cc1cccc(C(=O)NCC#N)c1 | 1.493
- mercapto: C=Cc1cccc(C(=O)NCS)c1 | 1.494
- chloro: C=Cc1cccc(C(=O)NCCl)c1 | 1.494
- hydroxymethyl: C=Cc1cccc(C(=O)NCCO)c1 | 1.495
- amino: C=Cc1cccc(C(=O)NCN)c1 | 1.496
- methylthio: C=Cc1cccc(C(=O)NCSC)c1 | 1.497
- ethyl: C=Cc1cccc(C(=O)NCCC)c1 | 1.498
- cyclopropyl: C=Cc1cccc(C(=O)NCC2CC2)c1 | 1.498
- vinyl: C=CCNC(=O)c1cccc(C=C)c1 | 1.498
- aminomethyl: C=Cc1cccc(C(=O)NCCN)c1 | 1.498
- methoxy: C=Cc1cccc(C(=O)NCOC)c1 | 1.499

## Length of the C=O bond

substituent: molecule | length of the C=O bond (Å)
- bromo: CCCC(=O)NCBr | 1.213
- cyano: CCCC(=O)NCC#N | 1.215
- trifluoromethyl: CCCC(=O)NCC(F)(F)F | 1.216
- methylthio: CCCC(=O)NCSC | 1.218
- tert-butyl: CCCC(=O)NCC(C)(C)C | 1.220
- isopropyl: CCCC(=O)NCC(C)C | 1.220
- ethynyl: C#CCNC(=O)CCC | 1.220
- formyl: CCCC(=O)NCC=O | 1.220
- benzyl: CCCC(=O)NCCc1ccccc1 | 1.220
- carboxy: CCCC(=O)NCC(=O)O | 1.221
- methoxycarbonyl: CCCC(=O)NCC(=O)OC | 1.221
- cyclopropyl: CCCC(=O)NCC1CC1 | 1.221

## Length of the C=S bond

substituent: molecule | length of the C=S bond (Å)
- chloro: S=C(CCl)c1ccc(Cl)cc1 | 1.631
- bromo: S=C(CBr)c1ccc(Cl)cc1 | 1.632
- H: CC(=S)c1ccc(Cl)cc1 | 1.632
- propargyl: C#CCCC(=S)c1ccc(Cl)cc1 | 1.633
- cyclopropyl: S=C(CC1CC1)c1ccc(Cl)cc1 | 1.633
- allyl: C=CCCC(=S)c1ccc(Cl)cc1 | 1.634
- acetyl: CC(=O)CC(=S)c1ccc(Cl)cc1 | 1.634